Electron affinities of radicals (computed, isolated molecules, 298.15 K, machine-learned potential, ±0.5 kcal/mol)

radical: anion; electron affinity (kcal/mol)
CCC#C[CH]C(=O)O: CCC#C[CH-]C(=O)O; 44.7
CCC#CCC([O])=O: CCC#CCC(=O)[O-]; 81.1
CCC#CCC[O]: CCC#CCC[O-]; 45.8